Bonds broken and formed, computed (isolated molecules, 298.15 K, bond dissociation enthalpies in kcal/mol, from a machine-learned potential, ±0.7 kcal/mol)

Brc1cc2ccc(-c3ccccc3)cc2o1 + chloromethane (CCl) -> toluene (Cc1ccccc1) + Clc1ccc2cc(Br)oc2c1: ΔH 2.3 kcal/mol
  broken: C-C in Brc1cc2ccc(-c3ccccc3)cc2o1 118.4, C-Cl in chloromethane (CCl) 83.6
  formed: C-C in toluene (Cc1ccccc1) 103.0, C-Cl in Clc1ccc2cc(Br)oc2c1 96.7

Brc1cc2ccc(Cc3ccccc3)cc2o1 + hydrogen peroxide (OO) -> Oc1ccc2cc(Br)oc2c1 + benzyl alcohol (OCc1ccccc1): ΔH -51.1 kcal/mol
  broken: C-C in Brc1cc2ccc(Cc3ccccc3)cc2o1 91.1, O-O in hydrogen peroxide (OO) 50.1
  formed: C-O in Oc1ccc2cc(Br)oc2c1 111.0, C-O in benzyl alcohol (OCc1ccccc1) 81.3